# Effects of one substituent (computed, isolated molecules, 298.15 K, from a machine-learned potential, ±0.5 kcal/mol)

## Bond dissociation enthalpy

substituent      molecule                     product                               bond dissociation enthalpy (kcal/mol)
acetamido        CC(=O)NN1CCN(C2CC2)CC1       CC(=O)NN1C[CH]N(C2CC2)CC1 + [H]       93.5
chloro           ClN1CCN(C2CC2)CC1            ClN1C[CH]N(C2CC2)CC1 + [H]            93.5
phenyl           c1ccc(N2CCN(C3CC3)CC2)cc1    [CH]1CN(c2ccccc2)CCN1C1CC1 + [H]      93.6
methoxycarbonyl  COC(=O)N1CCN(C2CC2)CC1       COC(=O)N1C[CH]N(C2CC2)CC1 + [H]       93.7
tert-butyl       CC(C)(C)N1CCN(C2CC2)CC1      CC(C)(C)N1C[CH]N(C2CC2)CC1 + [H]      93.7
nitro            O=[N+]([O-])N1CCN(C2CC2)CC1  O=[N+]([O-])N1C[CH]N(C2CC2)CC1 + [H]  93.7
methylthio       CSN1CCN(C2CC2)CC1            CSN1C[CH]N(C2CC2)CC1 + [H]            93.9
formyl           O=CN1CCN(C2CC2)CC1           O=CN1C[CH]N(C2CC2)CC1 + [H]           94.1
carbamoyl        NC(=O)N1CCN(C2CC2)CC1        NC(=O)N1C[CH]N(C2CC2)CC1 + [H]        94.3
trifluoromethyl  FC(F)(F)N1CCN(C2CC2)CC1      FC(F)(F)N1C[CH]N(C2CC2)CC1 + [H]      95.6
acetyl           CC(=O)N1CCN(C2CC2)CC1        CC(=O)N1C[CH]N(C2CC2)CC1 + [H]        96.5
hydroxymethyl    OCN1CCN(C2CC2)CC1            OCN1C[CH]N(C2CC2)CC1 + [H]            96.9

## Proton affinity

substituent  molecule                  product                       proton affinity (kcal/mol)
carboxy      CCC1CC(=O)N(C(=O)O)C1     CCC1CC(=[OH+])N(C(=O)O)C1     208.1
bromo        CCC1CC(=O)N(Br)C1         CCC1CC(=[OH+])N(Br)C1         211.9
carbamoyl    CCC1CC(=O)N(C(N)=O)C1     CCC1CC(=[OH+])N(C(N)=O)C1     212.8
mercapto     CCC1CC(=O)N(S)C1          CCC1CC(=[OH+])N(S)C1          213.3
acetamido    CCC1CC(=O)N(NC(C)=O)C1    CCC1CC(=[OH+])N(NC(C)=O)C1    217.9
methoxy      CCC1CC(=O)N(OC)C1         CCC1CC(=[OH+])N(OC)C1         218.1
methylthio   CCC1CC(=O)N(SC)C1         CCC1CC(=[OH+])N(SC)C1         218.2
amino        CCC1CC(=O)N(N)C1          CCC1CC(=[OH+])N(N)C1          219.3
methyl       CCC1CC(=O)N(C)C1          CCC1CC(=[OH+])N(C)C1          219.4
phenyl       CCC1CC(=O)N(c2ccccc2)C1   CCC1CC(=[OH+])N(c2ccccc2)C1   220.0
benzyl       CCC1CC(=O)N(Cc2ccccc2)C1  CCC1CC(=[OH+])N(Cc2ccccc2)C1  222.2
aminomethyl  CCC1CC(=O)N(CN)C1         CCC1CC(=[OH+])N(CN)C1         225.9